Reaction enthalpies from bond strengths, calculated (gas phase, 298.15 K, bond dissociation enthalpies in kcal/mol, from a machine-learned potential, ±0.6 kcal/mol)

C=CCCCCCCl + hydrogen fluoride (F) → C=CF + CCCCCCl: ΔH 11.1 kcal/mol
  broken: C-C in C=CCCCCCCl 100.3, F-H in hydrogen fluoride (F) 136.3
  formed: C-F in C=CF 124.1, C-H in CCCCCCl 101.4

CCNc1cccc(C(N)=O)c1 + hydrogen fluoride (F) → NF + CCNc1cccc(C=O)c1: ΔH 73.4 kcal/mol
  broken: N-C in CCNc1cccc(C(N)=O)c1 97.9, F-H in hydrogen fluoride (F) 136.3
  formed: N-F in NF 69.7, C-H in CCNc1cccc(C=O)c1 91.1

COC(=O)c1cncc(NC(C)=O)c1 + hydrogen peroxide (OO) → CC(=O)Nc1cncc(O)c1 + COC(=O)O: ΔH -66.5 kcal/mol
  broken: C-C in COC(=O)c1cncc(NC(C)=O)c1 106.8, O-O in hydrogen peroxide (OO) 50.1
  formed: C-O in CC(=O)Nc1cncc(O)c1 111.5, C-O in COC(=O)O 111.9